Computed forces (±0.009 eV/Å), one bond to hydrogen stretched or pressed. Atoms in the order of the SMILES, hydrogens last

molecule,bond,relaxed length (Å),length (Å),"force on H, away from its neighbour (eV/Å)",energy above the relaxed shape (eV)
C[Si](C)(C)C/C=C/Cc1ccccc1,C5–H24,1.093,1.202,-2.564,0.155
C/C(=C/c1ccc([N+](=O)[O-])cc1)CCO,C1–H17,1.091,1.419,-4.381,0.976